Calculated heats of reaction (gas phase, 298.15 K, machine-learned potential, ±0.6 kcal/mol)

reaction	ΔH (kcal/mol)
C#CC1CCN(CC)C1 + ClCl ⇌ C#CC1(Cl)CCN(CC)C1 + Cl	-27.3
C#CC1CCN(CC)C1 + C ⇌ C#C + CCN1CCC(C)C1	6.9
C#CC1CCN(CC)C1 + ClCl ⇌ C#CC1CCN(C(C)Cl)C1 + Cl	-36.5
C#CC1CCN(CC)C1 + [H][H] ⇌ C=CC1CCN(CC)C1	-40.4
C#CC1CCN(Cl)C1 + ClCl ⇌ C#CC1CN(Cl)CC1Cl + Cl	-28.2
C#CC1CCN(Cl)C1 + C ⇌ C#C + CC1CCN(Cl)C1	6.1
C#CC1CCN(Cl)C1 + ClCl ⇌ C#CC1CCN(Cl)C1Cl + Cl	-31.5
C#CC1CCN(Cl)C1 + [H][H] ⇌ C=CC1CCN(Cl)C1	-41.0
C#CC1CCN(F)C1 + ClCl ⇌ C#CC1CCN(F)C1Cl + Cl	-27.7
C#CC1CCN(F)C1 + C ⇌ C#C + CC1CCN(F)C1	6.7
C#CC1CCN(F)C1 + ClCl ⇌ C#CC1CC(Cl)N(F)C1 + Cl	-28.2
C#CC1CCN(F)C1 + [H][H] ⇌ C=CC1CCN(F)C1	-40.5
C#CC1CCN(N(C)C)C1 + ClCl ⇌ C#CC1CN(N(C)C)CC1Cl + Cl	-29.2
C#CC1CCN(N(C)C)C1 + ClCl ⇌ C#CC1CCN(N(C)CCl)C1 + Cl	-34.3
C#CC1CCN(N(C)C)C1 + [H][H] ⇌ C=CC1CCN(N(C)C)C1	-40.4
C#CC1CCN(N(C)C)C1 + C ⇌ C#C + CC1CCN(N(C)C)C1	6.9
C#CC1CCN(N)C1 + C ⇌ C#C + CC1CCN(N)C1	6.6
C#CC1CCN(N)C1 + ClCl ⇌ C#CC1CC(Cl)N(N)C1 + Cl	-36.4
C#CC1CCN(N)C1 + [H][H] ⇌ C=CC1CCN(N)C1	-40.5
C#CC1CCN(N)C1 + ClCl ⇌ C#CC1CN(N)CC1Cl + Cl	-29.0
C#CC1CCN(NC(C)=O)C1 + C ⇌ C#C + CC(=O)NN1CCC(C)C1	6.7
C#CC1CCN(NC(C)=O)C1 + ClCl ⇌ C#CC1CC(Cl)N(NC(C)=O)C1 + Cl	-33.1
C#CC1CCN(NC(C)=O)C1 + C ⇌ C#CC1CCN(NC=O)C1 + CC	9.2
C#CC1CCN(NC(C)=O)C1 + [H][H] ⇌ C=CC1CCN(NC(C)=O)C1	-40.5
C#CC1CCN(NC(C)=O)C1 + O ⇌ C#CC1CCN(N)C1 + CC(=O)O	4.3
C#CC1CCN(NC(C)=O)C1 + ClCl ⇌ C#CC1(Cl)CCN(NC(C)=O)C1 + Cl	-28.0
C#CC1CCN(O)C1 + [H][H] ⇌ C=CC1CCN(O)C1	-40.2
C#CC1CCN(O)C1 + ClCl ⇌ C#CC1CN(O)CC1Cl + Cl	-28.3
C#CC1CCN(O)C1 + C ⇌ C#C + CC1CCN(O)C1	7.2
C#CC1CCN(O)C1 + ClCl ⇌ C#CC1CCN(O)C1Cl + Cl	-31.6
C#CC1CCN(S)C1 + ClCl ⇌ C#CC1CC(Cl)N(S)C1 + Cl	-34.4
C#CC1CCN(S)C1 + [H][H] ⇌ C=CC1CCN(S)C1	-40.6
C#CC1CCN(S)C1 + C ⇌ C#C + CC1CCN(S)C1	6.4
C#CC1CCN(S)C1 + ClCl ⇌ C#CC1(Cl)CCN(S)C1 + Cl	-27.0